Computed bonds broken and formed (gas phase, 298.15 K, bond dissociation enthalpies in kJ/mol, ±2 kJ/mol):

NC(=O)c1cc2ccc(S)cc2o1 + N → NN + O=Cc1cc2ccc(S)cc2o1: ΔH 216 kJ/mol
  broken: N-C in NC(=O)c1cc2ccc(S)cc2o1 423, N-H in N 449
  formed: N-N in NN 274, C-H in O=Cc1cc2ccc(S)cc2o1 382